Relaxed molecules, calculated positions (Å). Atoms in the order of the SMILES, hydrogens last

COO[C@@H]1C[C@H](C#N)CO1

C1: at (-2.559, 0.647, 1.489)
O2: at (-2.370, -0.615, 0.877)
O3: at (-0.937, -0.852, 0.882)
C4: at (-0.528, -0.826, -0.462)
C5: at (0.936, -1.284, -0.445)
C6: at (1.699, -0.049, -0.955)
C7: at (2.988, 0.158, -0.303)
N8: at (4.000, 0.338, 0.226)
C9: at (0.695, 1.075, -0.685)
O10: at (-0.547, 0.472, -1.005)
H11: at (-2.119, 1.441, 0.889)
H12: at (-2.145, 0.652, 2.496)
H13: at (-3.640, 0.767, 1.535)
H14: at (-1.210, -1.429, -1.055)
H15: at (1.224, -1.532, 0.575)
H16: at (1.093, -2.155, -1.073)
H17: at (1.864, -0.124, -2.030)
H18: at (0.828, 1.944, -1.321)
H19: at (0.731, 1.375, 0.365)

Bonds of each atom but hydrogen, with their lengths:
C1: O2 1.415, H11 1.088, H12 1.089, H13 1.089
O2: C1 1.415, O3 1.452
O3: O2 1.452, C4 1.405
C4: O3 1.405, C5 1.534, O10 1.407, H14 1.086
C5: C4 1.534, C6 1.539, H15 1.089, H16 1.085
C6: C5 1.539, C7 1.459, C9 1.531, H17 1.090
C7: C6 1.459, N8 1.156
N8: C7 1.156
C9: C6 1.531, O10 1.417, H18 1.085, H19 1.093
O10: C4 1.407, C9 1.417

CP(C)[C@@H]1CC[C@H]1c1ccc(Cl)cc1

C1: at (1.539, -2.056, -2.719)
P2: at (1.018, -0.357, -2.249)
C3: at (2.323, 0.027, -1.015)
C4: at (-0.344, -0.783, -1.098)
C5: at (-1.703, -1.244, -1.680)
C6: at (-2.399, -0.431, -0.568)
C7: at (-1.099, 0.395, -0.416)
C8: at (-0.651, 0.873, 0.928)
C9: at (-0.524, -0.007, 2.006)
C10: at (-0.086, 0.431, 3.248)
C11: at (0.232, 1.773, 3.419)
Cl12: at (0.785, 2.327, 4.964)
C13: at (0.113, 2.673, 2.372)
C14: at (-0.327, 2.214, 1.135)
H15: at (0.768, -2.515, -3.339)
H16: at (2.455, -2.007, -3.307)
H17: at (1.712, -2.684, -1.844)
H18: at (2.080, 0.957, -0.501)
H19: at (2.425, -0.767, -0.272)
H20: at (3.277, 0.162, -1.524)
H21: at (0.001, -1.491, -0.337)
H22: at (-1.892, -2.314, -1.727)
H23: at (-1.876, -0.803, -2.662)
H24: at (-2.574, -1.042, 0.318)
H25: at (-3.309, 0.111, -0.814)
H26: at (-1.127, 1.238, -1.110)
H27: at (-0.768, -1.054, 1.877)
H28: at (0.012, -0.254, 4.077)
H29: at (0.362, 3.713, 2.523)
H30: at (-0.419, 2.913, 0.313)

Bonds of each atom but hydrogen, with their lengths:
C1: P2 1.838, H15 1.091, H16 1.090, H17 1.091
P2: C1 1.838, C3 1.837, C4 1.833
C3: P2 1.837, H18 1.090, H19 1.092, H20 1.090
C4: P2 1.833, C5 1.549, C7 1.557, H21 1.095
C5: C4 1.549, C6 1.543, H22 1.088, H23 1.090
C6: C5 1.543, C7 1.548, H24 1.090, H25 1.087
C7: C4 1.557, C6 1.548, C8 1.495, H26 1.092
C8: C7 1.495, C9 1.397, C14 1.395
C9: C8 1.397, C10 1.388, H27 1.083
C10: C9 1.388, C11 1.390, H28 1.080
C11: C10 1.390, Cl12 1.732, C13 1.386
Cl12: C11 1.732
C13: C11 1.386, C14 1.391, H29 1.080
C14: C8 1.395, C13 1.391, H30 1.083